**Effects of one substituent, computed (gas phase)**

**Length of the C-N bond**

| substituent | molecule | length of the C-N bond (Å) |
| --- | --- | --- |
| carboxy | Nc1cccc(S(=O)(=O)NCC(=O)O)c1 | 1.448 |
| carbamoyl | NC(=O)CNS(=O)(=O)c1cccc(N)c1 | 1.452 |
| acetamido | CC(=O)NCNS(=O)(=O)c1cccc(N)c1 | 1.453 |
| ethynyl | C#CCNS(=O)(=O)c1cccc(N)c1 | 1.462 |
| methoxy | COCNS(=O)(=O)c1cccc(N)c1 | 1.445 |
| trifluoromethyl | Nc1cccc(S(=O)(=O)NCC(F)(F)F)c1 | 1.448 |
| acetyl | CC(=O)CNS(=O)(=O)c1cccc(N)c1 | 1.451 |
| mercapto | Nc1cccc(S(=O)(=O)NCS)c1 | 1.456 |
| methylsulfonyl | CS(=O)(=O)CNS(=O)(=O)c1cccc(N)c1 | 1.442 |
| phenyl | Nc1cccc(S(=O)(=O)NCc2ccccc2)c1 | 1.467 |
| methyl | CCNS(=O)(=O)c1cccc(N)c1 | 1.463 |
| nitro | Nc1cccc(S(=O)(=O)NC[N+](=O)[O-])c1 | 1.415 |

**Length of the C=N bond**

| substituent | molecule | length of the C=N bond (Å) |
| --- | --- | --- |
| acetamido | CC(=O)NCOC(=N)CC(N)=O | 1.270 |
| H | COC(=N)CC(N)=O | 1.267 |
| 4-fluorophenyl | N=C(CC(N)=O)OCc1ccc(F)cc1 | 1.267 |
| trifluoromethoxy | N=C(CC(N)=O)OCOC(F)(F)F | 1.266 |
| chloromethyl | N=C(CC(N)=O)OCCCl | 1.267 |
| chloro | N=C(CC(N)=O)OCCl | 1.257 |
| propynyl | CC#CCOC(=N)CC(N)=O | 1.266 |

**Length of the C=O bond**

| substituent | molecule | length of the C=O bond (Å) |
| --- | --- | --- |
| fluoro | NCC(=O)NCF | 1.214 |
| 2-furyl | NCC(=O)NCc1ccco1 | 1.220 |
| propargyl | C#CCCNC(=O)CN | 1.221 |
| isopropyl | CC(C)CNC(=O)CN | 1.221 |
| trifluoromethyl | NCC(=O)NCC(F)(F)F | 1.216 |
| bromo | NCC(=O)NCBr | 1.214 |
| benzyl | NCC(=O)NCCc1ccccc1 | 1.222 |
| trifluoromethoxy | NCC(=O)NCOC(F)(F)F | 1.214 |
| vinyl | C=CCNC(=O)CN | 1.220 |
| carboxy | NCC(=O)NCC(=O)O | 1.232 |
| 4-fluorophenyl | NCC(=O)NCc1ccc(F)cc1 | 1.222 |
| methoxymethyl | COCCNC(=O)CN | 1.222 |